Deprotonation enthalpies, computed (isolated molecules, 298.15 K, from a machine-learned potential, ±0.6 kcal/mol)

NC(=O)C(NC(=O)c1ccccc1)C(=O)O

ion formed: atom; deprotonation enthalpy (kcal/mol)
- NC(=O)C(NC(=O)c1ccccc1)C(=O)[O-]: O; 324.7
- NC(=O)[C-](NC(=O)c1ccccc1)C(=O)O: C; 330.7
- NC(=O)C([N-]C(=O)c1ccccc1)C(=O)O: N; 332.6

NC(=O)C(NC(=O)c1ccccc1)C(N)=O

- NC(=O)C([N-]C(=O)c1ccccc1)C(N)=O: N; 337.3
- NC(=O)[C-](NC(=O)c1ccccc1)C(N)=O: C; 339.2
- [NH-]C(=O)C(NC(=O)c1ccccc1)C(N)=O: N; 341.2

NC(=O)C(NC(=O)c1ccccc1)C1CC1

- NC(=O)C([N-]C(=O)c1ccccc1)C1CC1: N; 340.3
- [NH-]C(=O)C(NC(=O)c1ccccc1)C1CC1: N; 346.5
- NC(=O)[C-](NC(=O)c1ccccc1)C1CC1: C; 361.3

NC(=O)C(O)NC(=O)c1ccccc1

- NC(=O)C(O)[N-]C(=O)c1ccccc1: N; 339.1
- [NH-]C(=O)C(O)NC(=O)c1ccccc1: N; 350.8
- NC(=O)C([O-])NC(=O)c1ccccc1: O; 353.9
- NC(=O)[C-](O)NC(=O)c1ccccc1: C; 365.4

NC(=O)C(S)NC(=O)c1ccccc1

- NC(=O)C([S-])NC(=O)c1ccccc1: S; 334.9
- NC(=O)C(S)[N-]C(=O)c1ccccc1: N; 336.5
- [NH-]C(=O)C(S)NC(=O)c1ccccc1: N; 344.2
- NC(=O)[C-](S)NC(=O)c1ccccc1: C; 354.1

NC(=O)CNC(=O)c1ccccc1

- NC(=O)C[N-]C(=O)c1ccccc1: N; 341.1
- [NH-]C(=O)CNC(=O)c1ccccc1: N; 347.0
- NC(=O)[CH-]NC(=O)c1ccccc1: C; 359.1

NC(C=O)NC(=O)c1ccccc1

- NC(C=O)[N-]C(=O)c1ccccc1: N; 344.0
- N[C-](C=O)NC(=O)c1ccccc1: C; 351.7
- [NH-]C(C=O)NC(=O)c1ccccc1: N; 367.2